## Computed reaction energies (isolated molecules, 298.15 K, ±4 kJ/mol)

reaction: type, heat of reaction (kJ/mol)
COC(=O)c1ccc(C)c(C(F)(F)F)c1 + O[N+](=O)[O-] ⇌ COC(=O)c1cc([N+](=O)[O-])c(C)c(C(F)(F)F)c1 + O: nitration of the aromatic ring with nitric acid, -103.4
COC(=O)c1ccc(C)c(C(F)(F)F)c1 + C ⇌ COC=O + Cc1ccc(C)c(C(F)(F)F)c1: exchange of groups with methane, 40.2
COC(=O)c1ccc(C)c(C(F)(F)F)c1 + ClCl ⇌ Cc1ccc(C(=O)OCCl)cc1C(F)(F)F + Cl: chlorination of a saturated carbon, -116.6
COC(=O)c1ccc(C)c(C(F)(F)F)c1 + ClCl ⇌ COC(=O)c1ccc(CCl)c(C(F)(F)F)c1 + Cl: chlorination of a saturated carbon, -104.6
COC(=O)c1ccc(C)c(C(F)(F)F)c1 + ClCl ⇌ COC(=O)c1cc(C(F)(F)F)c(C)cc1Cl + Cl: chlorination of the aromatic ring, -99.7
COC(=O)c1ccc(C)c(C(F)(F)F)c1 + O[N+](=O)[O-] ⇌ COC(=O)c1cc(C(F)(F)F)c(C)cc1[N+](=O)[O-] + O: nitration of the aromatic ring with nitric acid, -92.5
COC(=O)c1ccc(C)c(C(F)(F)F)c1 + ClCl ⇌ COC(=O)c1cc(Cl)c(C)c(C(F)(F)F)c1 + Cl: chlorination of the aromatic ring, -116.7
COC(=O)c1ccc(C)c(C(F)(F)F)c1 + O ⇌ CO + Cc1ccc(C(=O)O)cc1C(F)(F)F: hydrolysis of the C(=O)-O bond, 21.5
COC(=O)c1ccc(C2CC2)c(Cl)c1 + O[N+](=O)[O-] ⇌ COC(=O)c1cc(Cl)c(C2CC2)cc1[N+](=O)[O-] + O: nitration of the aromatic ring with nitric acid, -97.5
COC(=O)c1ccc(C2CC2)c(Cl)c1 + ClCl ⇌ COC(=O)c1ccc(C2(Cl)CC2)c(Cl)c1 + Cl: chlorination of a saturated carbon, -116.2
COC(=O)c1ccc(C2CC2)c(Cl)c1 + C ⇌ COC=O + Cc1ccc(C2CC2)c(Cl)c1: exchange of groups with methane, 40.4
COC(=O)c1ccc(C2CC2)c(Cl)c1 + [H][H] ⇌ COC(=O)c1ccc(C(C)C)c(Cl)c1: opening of the three-membered ring with hydrogen, -152.8
COC(=O)c1ccc(C2CC2)c(Cl)c1 + ClCl ⇌ COC(=O)c1ccc(C2CC2)c(Cl)c1Cl + Cl: chlorination of the aromatic ring, -90.3
COC(=O)c1ccc(C2CC2)c(Cl)c1 + ClCl ⇌ COC(=O)c1cc(Cl)c(C2CC2)c(Cl)c1 + Cl: chlorination of the aromatic ring, -111.0
COC(=O)c1ccc(C2CC2)c(Cl)c1 + O ⇌ CO + O=C(O)c1ccc(C2CC2)c(Cl)c1: hydrolysis of the C(=O)-O bond, 21.0
COC(=O)c1ccc(C2CC2)c(Cl)c1 + [H][H] ⇌ CCCc1ccc(C(=O)OC)cc1Cl: opening of the three-membered ring with hydrogen, -153.9
COC(=O)c1ccc(CN)cc1N(C)C + C ⇌ COC=O + Cc1ccc(CN)cc1N(C)C: exchange of groups with methane, 28.3
COC(=O)c1ccc(CN)cc1N(C)C + ClCl ⇌ COC(=O)c1cc(Cl)c(CN)cc1N(C)C + Cl: chlorination of the aromatic ring, -124.4
COC(=O)c1ccc(CN)cc1N(C)C + O[N+](=O)[O-] ⇌ COC(=O)c1ccc(CN)c([N+](=O)[O-])c1N(C)C + O: nitration of the aromatic ring with nitric acid, -102.6
COC(=O)c1ccc(CN)cc1N(C)C + C ⇌ CN + COC(=O)c1ccc(C)cc1N(C)C: exchange of groups with methane, 17.5
COC(=O)c1ccc(CN)cc1N(C)C + ClCl ⇌ COC(=O)c1ccc(CN)c(Cl)c1N(C)C + Cl: chlorination of the aromatic ring, -114.7
COC(=O)c1ccc(CN)cc1N(C)C + O ⇌ CN(C)c1cc(CN)ccc1C(=O)O + CO: hydrolysis of the C(=O)-O bond, 0.7
COC(=O)c1ccc(CN)cc1N(C)C + ClCl ⇌ COC(=O)c1ccc(CN)cc1N(C)CCl + Cl: chlorination of a saturated carbon, -143.3
COC(=O)c1ccc(CN)cc1N(C)C + O[N+](=O)[O-] ⇌ COC(=O)c1cc([N+](=O)[O-])c(CN)cc1N(C)C + O: nitration of the aromatic ring with nitric acid, -125.4